# Bond lengths and angles (computed, isolated molecules, atoms numbered as in the SMILES, hydrogens last)

## CN(C)[N@@]1C[C@@H]1Cl

| bond | length (Å) |
| --- | --- |
| C1-N2 | 1.456 |
| N2-C3 | 1.456 |
| N2-N4 | 1.454 |
| N4-C5 | 1.476 |
| C5-C6 | 1.469 |
| C6-Cl7 | 1.746 |
| C6-N4 | 1.449 |

| angle | value (degrees) |
| --- | --- |
| C1-N2-C3 | 110.0 |
| C1-N2-N4 | 106.2 |
| C3-N2-N4 | 106.1 |
| N2-N4-C5 | 110.4 |
| N2-N4-C6 | 109.4 |
| C5-N4-C6 | 60.3 |
| N4-C5-C6 | 59.0 |
| C5-C6-Cl7 | 121.5 |
| C5-C6-N4 | 60.8 |
| Cl7-C6-N4 | 116.7 |

## CN(C)[N@@]1C[C@@H]1[S@@](C)=O

| bond | length (Å) |
| --- | --- |
| C1-N2 | 1.455 |
| N2-C3 | 1.457 |
| N2-N4 | 1.455 |
| N4-C5 | 1.469 |
| C5-C6 | 1.474 |
| C6-S7 | 1.801 |
| S7-C8 | 1.794 |
| S7=O9 | 1.481 |
| C6-N4 | 1.462 |

| angle | value (degrees) |
| --- | --- |
| C1-N2-C3 | 109.8 |
| C1-N2-N4 | 106.5 |
| C3-N2-N4 | 106.0 |
| N2-N4-C5 | 110.1 |
| N2-N4-C6 | 109.4 |
| C5-N4-C6 | 60.4 |
| N4-C5-C6 | 59.6 |
| C5-C6-S7 | 117.9 |
| C5-C6-N4 | 60.1 |
| S7-C6-N4 | 117.3 |
| C6-S7-C8 | 96.2 |
| C6-S7-O9 | 107.3 |
| C8-S7-O9 | 106.8 |

## CN(C)[N@@]1C[C@H]1[S@@](C)=O

| bond | length (Å) |
| --- | --- |
| C1-N2 | 1.454 |
| N2-C3 | 1.455 |
| N2-N4 | 1.451 |
| N4-C5 | 1.469 |
| C5-C6 | 1.473 |
| C6-S7 | 1.812 |
| S7-C8 | 1.802 |
| S7=O9 | 1.480 |
| C6-N4 | 1.471 |

| angle | value (degrees) |
| --- | --- |
| C1-N2-C3 | 110.2 |
| C1-N2-N4 | 107.5 |
| C3-N2-N4 | 106.0 |
| N2-N4-C5 | 110.9 |
| N2-N4-C6 | 109.7 |
| C5-N4-C6 | 60.2 |
| N4-C5-C6 | 60.0 |
| C5-C6-S7 | 114.9 |
| C5-C6-N4 | 59.9 |
| S7-C6-N4 | 117.7 |
| C6-S7-C8 | 93.4 |
| C6-S7-O9 | 108.7 |
| C8-S7-O9 | 105.6 |

## CN(C)[N@@]1C[C@H]1[S@](C)=O

| bond | length (Å) |
| --- | --- |
| C1-N2 | 1.460 |
| N2-C3 | 1.455 |
| N2-N4 | 1.452 |
| N4-C5 | 1.463 |
| C5-C6 | 1.481 |
| C6-S7 | 1.792 |
| S7-C8 | 1.801 |
| S7=O9 | 1.482 |
| C6-N4 | 1.465 |

| angle | value (degrees) |
| --- | --- |
| C1-N2-C3 | 109.8 |
| C1-N2-N4 | 106.2 |
| C3-N2-N4 | 106.3 |
| N2-N4-C5 | 111.0 |
| N2-N4-C6 | 112.4 |
| C5-N4-C6 | 60.8 |
| N4-C5-C6 | 59.7 |
| C5-C6-S7 | 116.5 |
| C5-C6-N4 | 59.6 |
| S7-C6-N4 | 120.2 |
| C6-S7-C8 | 93.3 |
| C6-S7-O9 | 107.3 |
| C8-S7-O9 | 105.9 |

## CN(C)[N@@]1C[C@@H]1c1cccs1

| bond | length (Å) |
| --- | --- |
| C1-N2 | 1.455 |
| N2-C3 | 1.456 |
| N2-N4 | 1.451 |
| N4-C5 | 1.467 |
| C5-C6 | 1.486 |
| C6-C7 | 1.475 |
| C7:C8 | 1.367 |
| C8:C9 | 1.423 |
| C9:C10 | 1.365 |
| C10:S11 | 1.713 |
| C6-N4 | 1.467 |
| S11:C7 | 1.721 |

| angle | value (degrees) |
| --- | --- |
| C1-N2-C3 | 109.9 |
| C1-N2-N4 | 106.2 |
| C3-N2-N4 | 106.2 |
| N2-N4-C5 | 110.1 |
| N2-N4-C6 | 109.8 |
| C5-N4-C6 | 60.9 |
| N4-C5-C6 | 59.6 |
| C5-C6-C7 | 122.3 |
| C5-C6-N4 | 59.6 |
| C7-C6-N4 | 116.0 |
| C6-C7-C8 | 128.3 |
| C6-C7-S11 | 120.6 |
| C8-C7-S11 | 111.1 |
| C7-C8-C9 | 112.7 |